Bond dissociation enthalpy by substituent, calculated (isolated molecules, 298.15 K, machine-learned potential, ±0.02 eV)

| substituent | molecule | product | bond dissociation enthalpy (eV) |
| --- | --- | --- | --- |
| diazomethyl | CC(C=[N+]=[N-])CCN | C[CH]C=[N+]=[N-] + [CH2]CN | 2.738 |
| phenyl | CC(CCN)c1ccccc1 | C[CH]c1ccccc1 + [CH2]CN | 3.340 |
| ethynyl | C#CC(C)CCN | C#C[CH]C + [CH2]CN | 3.387 |
| formyl | CC(C=O)CCN | C[CH]C=O + [CH2]CN | 3.436 |
| dimethylamino | CC(CCN)N(C)C | C[CH]N(C)C + [CH2]CN | 3.519 |
| acetyl | CC(=O)C(C)CCN | C[CH]C(C)=O + [CH2]CN | 3.539 |
| methylthio | CSC(C)CCN | C[CH]SC + [CH2]CN | 3.577 |
| cyano | CC(C#N)CCN | C[CH]C#N + [CH2]CN | 3.583 |
| methoxycarbonyl | COC(=O)C(C)CCN | C[CH]C(=O)OC + [CH2]CN | 3.611 |
| mercapto | CC(S)CCN | C[CH]S + [CH2]CN | 3.642 |
| carbamoyl | CC(CCN)C(N)=O | C[CH]C(N)=O + [CH2]CN | 3.696 |
| methoxy | COC(C)CCN | C[CH]OC + [CH2]CN | 3.698 |
| isopropyl | CC(C)C(C)CCN | C[CH]C(C)C + [CH2]CN | 3.736 |
| ethyl | CCC(C)CCN | C[CH]CC + [CH2]CN | 3.762 |
| methyl | CC(C)CCN | C[CH]C + [CH2]CN | 3.785 |
| aminomethyl | CC(CN)CCN | C[CH]CN + [CH2]CN | 3.816 |
| nitro | CC(CCN)[N+](=O)[O-] | C[CH][N+](=O)[O-] + [CH2]CN | 3.831 |
| bromo | CC(Br)CCN | C[CH]Br + [CH2]CN | 3.902 |
| fluoro | CC(F)CCN | C[CH]F + [CH2]CN | 3.978 |
| phosphonooxy | CC(CCN)OP(=O)(O)O | C[CH]OP(=O)(O)O + [CH2]CN | 4.207 |

| substituent | molecule | product | bond dissociation enthalpy (eV) |
| --- | --- | --- | --- |
| methoxycarbonyl | COC(=O)CNS(=O)(=O)C[N+](=O)[O-] | COC(=O)CNS(=O)(=O)[CH][N+](=O)[O-] + [H] | 4.284 |
| dimethylamino | CN(C)CNS(=O)(=O)C[N+](=O)[O-] | CN(C)CNS(=O)(=O)[CH][N+](=O)[O-] + [H] | 4.290 |
| methylthio | CSCNS(=O)(=O)C[N+](=O)[O-] | CSCNS(=O)(=O)[CH][N+](=O)[O-] + [H] | 4.298 |
| benzyl | O=[N+]([O-])CS(=O)(=O)NCCc1ccccc1 | O=[N+]([O-])[CH]S(=O)(=O)NCCc1ccccc1 + [H] | 4.333 |
| phenyl | O=[N+]([O-])CS(=O)(=O)NCc1ccccc1 | O=[N+]([O-])[CH]S(=O)(=O)NCc1ccccc1 + [H] | 4.346 |
| acetamido | CC(=O)NCNS(=O)(=O)C[N+](=O)[O-] | CC(=O)NCNS(=O)(=O)[CH][N+](=O)[O-] + [H] | 4.357 |
| amino | NCNS(=O)(=O)C[N+](=O)[O-] | NCNS(=O)(=O)[CH][N+](=O)[O-] + [H] | 4.358 |
| acetyl | CC(=O)CNS(=O)(=O)C[N+](=O)[O-] | CC(=O)CNS(=O)(=O)[CH][N+](=O)[O-] + [H] | 4.366 |
| trifluoromethyl | O=[N+]([O-])CS(=O)(=O)NCC(F)(F)F | O=[N+]([O-])[CH]S(=O)(=O)NCC(F)(F)F + [H] | 4.371 |
| acetoxy | CC(=O)OCNS(=O)(=O)C[N+](=O)[O-] | CC(=O)OCNS(=O)(=O)[CH][N+](=O)[O-] + [H] | 4.375 |
| methyl | CCNS(=O)(=O)C[N+](=O)[O-] | CCNS(=O)(=O)[CH][N+](=O)[O-] + [H] | 4.376 |
| nitro | O=[N+]([O-])CNS(=O)(=O)C[N+](=O)[O-] | O=[N+]([O-])[CH]S(=O)(=O)NC[N+](=O)[O-] + [H] | 4.380 |
| chloro | O=[N+]([O-])CS(=O)(=O)NCCl | O=[N+]([O-])[CH]S(=O)(=O)NCCl + [H] | 4.385 |
| methylsulfonyl | CS(=O)(=O)CNS(=O)(=O)C[N+](=O)[O-] | CS(=O)(=O)CNS(=O)(=O)[CH][N+](=O)[O-] + [H] | 4.388 |
| H | CNS(=O)(=O)C[N+](=O)[O-] | CNS(=O)(=O)[CH][N+](=O)[O-] + [H] | 4.389 |
| aminomethyl | NCCNS(=O)(=O)C[N+](=O)[O-] | NCCNS(=O)(=O)[CH][N+](=O)[O-] + [H] | 4.393 |
| vinyl | C=CCNS(=O)(=O)C[N+](=O)[O-] | C=CCNS(=O)(=O)[CH][N+](=O)[O-] + [H] | 4.395 |
| cyano | N#CCNS(=O)(=O)C[N+](=O)[O-] | N#CCNS(=O)(=O)[CH][N+](=O)[O-] + [H] | 4.409 |
| fluoro | O=[N+]([O-])CS(=O)(=O)NCF | O=[N+]([O-])[CH]S(=O)(=O)NCF + [H] | 4.417 |
| hydroxymethyl | O=[N+]([O-])CS(=O)(=O)NCCO | O=[N+]([O-])[CH]S(=O)(=O)NCCO + [H] | 4.427 |

| substituent | molecule | product | bond dissociation enthalpy (eV) |
| --- | --- | --- | --- |
| vinyl | C#CCOCC=C | C#CC[O] + [CH2]C=C | 3.119 |
| phenyl | C#CCOCc1ccccc1 | C#CC[O] + [CH2]c1ccccc1 | 3.235 |
| cyano | C#CCOCC#N | C#CC[O] + [CH2]C#N | 3.316 |
| carboxy | C#CCOCC(=O)O | C#CC[O] + [CH2]C(=O)O | 3.504 |
| methylthio | C#CCOCSC | C#CC[O] + [CH2]SC | 3.506 |
| acetamido | C#CCOCNC(C)=O | C#CC[O] + [CH2]NC(C)=O | 3.609 |
| cyclopropyl | C#CCOCC1CC1 | C#CC[O] + [CH2]C1CC1 | 3.663 |
| H | methoxymethylacetylene, C#CCOC | C#CC[O] + [CH3] | 3.679 |
| amino | C#CCOCN | C#CC[O] + [CH2]N | 3.687 |
| trifluoromethyl | C#CCOCC(F)(F)F | C#CC[O] + [CH2]C(F)(F)F | 3.737 |
| methyl | C#CCOCC | C#CC[O] + [CH2]C | 3.774 |
| ethyl | C#CCOCCC | C#CC[O] + [CH2]CC | 3.786 |
| chloro | C#CCOCCl | C#CC[O] + [CH2]Cl | 3.795 |
| isopropyl | C#CCOCC(C)C | C#CC[O] + [CH2]C(C)C | 3.802 |
| methylsulfonyl | C#CCOCS(C)(=O)=O | C#CC[O] + [CH2]S(C)(=O)=O | 3.824 |
| bromo | C#CCOCBr | C#CC[O] + [CH2]Br | 3.829 |
| hydroxymethyl | C#CCOCCO | C#CC[O] + [CH2]CO | 3.844 |
| acetoxy | C#CCOCOC(C)=O | C#CC[O] + [CH2]OC(C)=O | 3.886 |
| hydroxy | C#CCOCO | C#CC[O] + [CH2]O | 3.927 |
| fluoro | C#CCOCF | C#CC[O] + [CH2]F | 4.121 |